A distorted molecule, calculated positions (Å) and forces (eV/Å, ±0.009). Atoms in the order of the SMILES, hydrogens last

N/C=C/[C@H]1C[C@H]1c1ccncc1

Energy above the relaxed shape: 0.477 eV

24
positions, forces
N -0.219 3.425 -0.938 -0.892 -2.985 3.533
C 0.139 2.539 0.189 -0.124 0.394 -1.781
C 1.035 1.520 0.107 -1.616 1.634 0.751
C 1.267 0.619 1.232 -0.478 -1.317 0.786
C 0.163 0.226 2.206 1.751 -1.008 -1.800
C 0.733 -0.860 1.209 0.388 2.105 1.553
C -0.031 -1.337 0.063 -0.466 -0.129 0.266
C 0.358 -2.521 -0.524 0.261 -0.388 -0.301
C -0.351 -3.037 -1.608 1.926 -1.125 0.946
N -1.373 -2.456 -2.113 -2.415 1.148 -1.065
C -1.801 -1.321 -1.532 -0.202 0.315 -0.362
C -1.182 -0.717 -0.452 0.110 -0.275 -0.176
H -0.470 4.319 -0.631 -0.125 1.319 0.174
H 0.434 3.374 -1.638 1.659 0.258 -1.854
H -0.479 2.680 1.080 0.303 0.020 -0.349
H 1.617 1.401 -0.767 0.533 -0.149 -0.844
H 2.264 0.671 1.651 -0.006 -0.004 0.103
H 0.435 0.095 3.230 -0.033 -0.013 0.418
H -0.814 0.566 1.984 -0.733 0.267 -0.016
H 1.436 -1.548 1.690 -0.418 0.082 -0.420
H 1.225 -3.042 -0.159 0.159 -0.137 0.114
H -0.061 -3.981 -2.062 0.142 0.092 0.075
H -2.679 -0.867 -1.997 0.229 -0.100 0.231
H -1.588 0.195 -0.043 0.050 -0.004 0.015